**Conformers, calculated (isolated molecules, atoms numbered as in the SMILES, hydrogens last, from a machine-learned potential, ±0.4 kJ/mol)**

C[C@H]([C@H]1C[C@@]2(CC(=O)c3ccccc3)CCC[C@@H]12)[C@@H]1CNCS1:

| conformer | shape | energy above the lowest (kJ/mol) |
| --- | --- | --- |
| 1 | C1-C2-C3-C4 59°; C4-C5-C6-C7 -163°; C5-C6-C7-O8 5°; C6-C7-C9-C10 -3°; C1-C2-C19-C20 53° | 0.0 |
| 2 | C1-C2-C3-C4 49°; C4-C5-C6-C7 -164°; C5-C6-C7-O8 -84°; C6-C7-C9-C10 -177°; C1-C2-C19-C20 -77° | 6.0 |
| 3 | C1-C2-C3-C4 50°; C4-C5-C6-C7 70°; C5-C6-C7-O8 -85°; C6-C7-C9-C10 -168°; C1-C2-C19-C20 -178° | 6.0 |
| 4 | C1-C2-C3-C4 48°; C4-C5-C6-C7 72°; C5-C6-C7-O8 -1°; C6-C7-C9-C10 -178°; C1-C2-C19-C20 179° | 7.0 |
| 5 | C1-C2-C3-C4 48°; C4-C5-C6-C7 69°; C5-C6-C7-O8 0°; C6-C7-C9-C10 0°; C1-C2-C19-C20 -62° | 14.0 |

NC/C=C/N(O)c1cccnn1:

| conformer | shape | energy above the lowest (kJ/mol) |
| --- | --- | --- |
| 1 | H13-N1-C2-C3 -73°; N1-C2-C3-C4 -14°; C3-C4-N5-O6 -2°; C4-N5-O6-H19 -176°; C4-N5-C7-C8 -5°; hydrogen bond O6-H···N12 1.84 Å | 0.0 |
| 2 | H13-N1-C2-C3 -65°; N1-C2-C3-C4 -116°; C3-C4-N5-O6 -2°; C4-N5-O6-H19 -178°; C4-N5-C7-C8 -3°; hydrogen bond O6-H···N12 1.84 Å | 2.1 |
| 3 | H13-N1-C2-C3 -179°; N1-C2-C3-C4 -122°; C3-C4-N5-O6 0°; C4-N5-O6-H19 180°; C4-N5-C7-C8 0°; hydrogen bond O6-H···N12 1.84 Å | 3.3 |
| 4 | H13-N1-C2-C3 60°; N1-C2-C3-C4 0°; C3-C4-N5-O6 0°; C4-N5-O6-H19 -180°; C4-N5-C7-C8 -1°; hydrogen bond O6-H···N12 1.83 Å | 4.8 |
| 5 | H13-N1-C2-C3 -176°; N1-C2-C3-C4 -120°; C3-C4-N5-O6 13°; C4-N5-O6-H19 -95°; C4-N5-C7-C8 -158° | 4.9 |

NC/C=C\N(O)c1cccnn1:

| conformer | shape | energy above the lowest (kJ/mol) |
| --- | --- | --- |
| 1 | H13-N1-C2-C3 176°; N1-C2-C3-C4 134°; C3-C4-N5-O6 -142°; C4-N5-O6-H19 -150°; C4-N5-C7-C8 -34°; hydrogen bond O6-H···N12 1.84 Å | 0.0 |
| 2 | H13-N1-C2-C3 60°; N1-C2-C3-C4 -94°; C3-C4-N5-O6 37°; C4-N5-O6-H19 152°; C4-N5-C7-C8 32°; hydrogen bond O6-H···N12 1.83 Å | 1.1 |
| 3 | H13-N1-C2-C3 175°; N1-C2-C3-C4 101°; C3-C4-N5-O6 -39°; C4-N5-O6-H19 -148°; C4-N5-C7-C8 -34°; hydrogen bond O6-H···N12 1.83 Å | 1.2 |
| 4 | H13-N1-C2-C3 -69°; N1-C2-C3-C4 145°; C3-C4-N5-O6 45°; C4-N5-O6-H19 147°; C4-N5-C7-C8 35°; hydrogen bond O6-H···N12 1.84 Å | 3.3 |

F/C=C/CS:

| conformer | shape | energy above the lowest (kJ/mol) |
| --- | --- | --- |
| 1 | C2-C3-C4-S5 -118°; C3-C4-S5-H10 57° | 0.0 |
| 2 | C2-C3-C4-S5 -113°; C3-C4-S5-H10 -62° | 4.0 |
| 3 | C2-C3-C4-S5 -112°; C3-C4-S5-H10 -165° | 4.1 |
| 4 | C2-C3-C4-S5 -3°; C3-C4-S5-H10 -66° | 4.6 |
| 5 | C2-C3-C4-S5 0°; C3-C4-S5-H10 -180° | 9.3 |

F/C=C\CS:

| conformer | shape | energy above the lowest (kJ/mol) |
| --- | --- | --- |
| 1 | C2-C3-C4-S5 117°; C3-C4-S5-H10 -60° | 0.0 |
| 2 | C2-C3-C4-S5 114°; C3-C4-S5-H10 67° | 3.7 |
| 3 | C2-C3-C4-S5 115°; C3-C4-S5-H10 167° | 4.7 |

C[C@H]1O[C@H]2CCCC[C@@H]2C[C@H]1C(C)(C)C:

| conformer | shape | energy above the lowest (kJ/mol) |
| --- | --- | --- |
| 1 | C10-C11-C12-C13 86°; C1 on C2 equatorial; C5 on C4 equatorial; C8 on C9 equatorial; C12 on C11 axial; O3 on C4 equatorial; C10 on C9 equatorial | 0.0 |
| 2 | C10-C11-C12-C13 171° | 13.4 |
| 3 | C10-C11-C12-C13 -36° | 24.8 |